A relaxed molecule: calculated positions (Å); atoms in the order of the SMILES, hydrogens last

28
C10H16OSi
C -2.866 1.782 -1.466
C -1.941 1.202 -0.689
C -0.616 0.864 -1.177
C 0.376 0.291 -0.458
C 1.715 0.193 -1.110
O 2.703 0.633 -0.541
C 1.870 -0.456 -2.435
C 0.950 -1.232 -3.011
Si 0.260 -0.245 1.352
C 0.031 1.252 2.443
C 1.818 -1.150 1.826
C -1.171 -1.437 1.543
H -2.653 2.021 -2.500
H -3.847 2.030 -1.088
H -2.180 0.981 0.343
H -0.426 1.144 -2.211
H 2.843 -0.307 -2.888
H -0.012 -1.404 -2.548
H 1.147 -1.721 -3.955
H -0.033 0.959 3.493
H -0.873 1.808 2.192
H 0.881 1.927 2.330
H 2.685 -0.494 1.793
H 2.009 -1.990 1.156
H 1.718 -1.549 2.837
H -2.139 -1.003 1.295
H -1.024 -2.308 0.901
H -1.218 -1.791 2.574

Bonds of each atom but hydrogen, with their lengths:
C1: C2 1.340, H13 1.082, H14 1.080
C2: C1 1.340, C3 1.452, H15 1.082
C3: C2 1.452, C4 1.353, H16 1.088
C4: C3 1.353, C5 1.493, Si9 1.891
C5: C4 1.493, O6 1.222, C7 1.484
O6: C5 1.222
C7: C5 1.484, C8 1.334, H17 1.084
C8: C7 1.334, H18 1.081, H19 1.081
Si9: C4 1.891, C10 1.866, C11 1.863, C12 1.872
C10: Si9 1.866, H20 1.092, H21 1.091, H22 1.091
C11: Si9 1.863, H23 1.088, H24 1.091, H25 1.091
C12: Si9 1.872, H26 1.089, H27 1.092, H28 1.091

Double bonds: C1=C2, C3=C4, C5=O6, C7=C8

SMILES: C=C/C=C(/C(=O)C=C)[Si](C)(C)C